## Calculated conformers (isolated molecules, atoms numbered as in the SMILES, hydrogens last, from a machine-learned potential, ±0.4 kJ/mol)

### CSc1ccc(-c2ccc(F)cc2)[nH]1

{"conformer": "1", "shape": "C1-S2-C3-C4 92°; C5-C6-C7-C8 -156°", "energy_above_the_lowest_kj_per_mol": 0.00}
{"conformer": "2", "shape": "C1-S2-C3-C4 89°; C5-C6-C7-C8 -28°", "energy_above_the_lowest_kj_per_mol": 0.08}
{"conformer": "3", "shape": "C1-S2-C3-C4 1°; C5-C6-C7-C8 29°", "energy_above_the_lowest_kj_per_mol": 8.15}

### CSc1ccc(-c2ccc([N+](=O)[O-])cc2)[nH]1

{"conformer": "1", "shape": "C1-S2-C3-C4 -87°; C5-C6-C7-C8 -157°; C9-C10-N11-O12 -179°", "energy_above_the_lowest_kj_per_mol": 0.00}
{"conformer": "2", "shape": "C1-S2-C3-C4 11°; C5-C6-C7-C8 22°; C9-C10-N11-O12 1°", "energy_above_the_lowest_kj_per_mol": 6.36}

### CSc1ccc(-c2cccs2)[nH]1

{"conformer": "1", "shape": "C1-S2-C3-C4 93°; C5-C6-C7-C8 27°", "energy_above_the_lowest_kj_per_mol": 0.00}
{"conformer": "2", "shape": "C1-S2-C3-C4 -16°; C5-C6-C7-C8 177°", "energy_above_the_lowest_kj_per_mol": 8.74}

### CSc1ccc(B(O)O)[nH]1

{"conformer": "1", "shape": "C1-S2-C3-C4 -92°; C5-C6-B7-O8 -2°; C6-B7-O8-H16 -1°; C6-B7-O9-H17 179°", "energy_above_the_lowest_kj_per_mol": 0.00}
{"conformer": "2", "shape": "C1-S2-C3-C4 -88°; C5-C6-B7-O8 1°; C6-B7-O8-H16 -180°; C6-B7-O9-H17 -180°", "energy_above_the_lowest_kj_per_mol": 12.92}
{"conformer": "3", "shape": "C1-S2-C3-C4 91°; C5-C6-B7-O8 9°; C6-B7-O8-H16 -178°; C6-B7-O9-H17 5°", "energy_above_the_lowest_kj_per_mol": 14.81}

### CSc1ccc(C2CCC2)[nH]1

{"conformer": "1", "shape": "C1-S2-C3-C4 90°; C5-C6-C7-C8 -130°", "energy_above_the_lowest_kj_per_mol": 0.00}
{"conformer": "2", "shape": "C1-S2-C3-C4 91°; C5-C6-C7-C8 -104°", "energy_above_the_lowest_kj_per_mol": 4.19}
{"conformer": "3", "shape": "C1-S2-C3-C4 -11°; C5-C6-C7-C8 -90°", "energy_above_the_lowest_kj_per_mol": 10.38}
{"conformer": "4", "shape": "C1-S2-C3-C4 2°; C5-C6-C7-C8 -101°", "energy_above_the_lowest_kj_per_mol": 13.14}

### CSc1ccc(CF)[nH]1

{"conformer": "1", "shape": "C1-S2-C3-C4 -24°; C5-C6-C7-F8 115°", "energy_above_the_lowest_kj_per_mol": 0.00}
{"conformer": "2", "shape": "C1-S2-C3-C4 0°; C5-C6-C7-F8 -1°", "energy_above_the_lowest_kj_per_mol": 14.71}